One bond to hydrogen stretched or pressed, calculated positions (Å) and forces (eV/Å, ±0.009). Atoms in the order of the SMILES, hydrogens last

molecule                      bond     relaxed length (Å)  length (Å)  force on H, away from its neighbour (eV/Å)  energy above the relaxed shape (eV)
CN(C)C(=O)/C=C/[C@H](O)CCO    C6–H19   1.08                0.99        3.92                                        0.16
CS(=O)(=O)/C=C/C=C/C(=O)O     C1–H12   1.09                1.19        -2.71                                       0.16
CN(C)/C=C/C=C\c1ccc(C#N)cc1   C15–H29  1.08                0.99        3.91                                        0.16
O=C1[C@H](S)CC[C@H]1c1ccncc1  C7–H20   1.10                1.20        -2.50                                       0.15
O=C(O)CC[C@H](O)CF            C5–H14   1.09                1.42        -4.49                                       0.99
S/C=C/OCc1cccs1               C3–H13   1.09                1.41        -4.77                                       1.05
CC(=O)CBS                     C4–H10   1.09                0.96        6.38                                        0.37
C=C[C@H](O/C=C/CO)C(=O)O      O11–H21  0.97                1.06        -3.46                                       0.19

# CN(C)C(=O)/C=C/[C@H](O)CCO

atom x y z Fx Fy Fz
C1 -0.84 1.93 -2.55 0.01 0.00 0.04
N2 -1.66 1.68 -1.38 -0.01 0.01 -0.01
C3 -2.93 2.37 -1.37 0.03 0.01 -0.02
C4 -1.20 1.16 -0.20 0.03 -0.03 0.10
O5 -1.84 1.27 0.83 -0.03 0.02 -0.01
C6 0.09 0.42 -0.24 -1.31 1.44 3.20
C7 0.77 0.23 0.89 -0.02 0.02 0.05
C8 2.05 -0.56 0.98 -0.03 0.03 0.01
O9 2.47 -1.08 -0.26 -0.01 0.03 -0.01
C10 1.93 -1.65 2.05 0.02 0.01 0.01
C11 0.77 -2.59 1.84 0.00 -0.02 0.01
O12 0.96 -3.25 0.58 0.00 0.00 -0.01
H13 0.15 1.50 -2.43 0.01 -0.01 0.00
H14 -1.30 1.51 -3.44 -0.01 0.00 -0.02
H15 -0.72 3.01 -2.70 0.00 -0.01 0.00
H16 -2.80 3.44 -1.16 0.00 0.00 0.00
H17 -3.40 2.26 -2.34 -0.01 0.00 0.00
H18 -3.56 1.95 -0.59 -0.01 -0.01 0.02
H19 0.44 0.04 -1.09 1.36 -1.46 -3.38
H20 0.38 0.65 1.81 0.00 0.01 0.03
H21 2.84 0.13 1.30 0.00 -0.01 0.00
H22 1.99 -1.91 -0.38 -0.01 -0.02 -0.01
H23 2.86 -2.21 2.07 -0.01 0.00 0.00
H24 1.81 -1.18 3.03 0.00 0.00 0.00
H25 -0.17 -2.03 1.82 0.00 0.00 0.00
H26 0.72 -3.33 2.64 0.00 0.01 -0.01
H27 0.16 -3.73 0.36 0.00 0.00 0.00

# CS(=O)(=O)/C=C/C=C/C(=O)O

atom x y z Fx Fy Fz
C1 -2.77 1.05 -2.13 -0.65 -2.25 -0.69
S2 -1.01 1.20 -2.27 -0.01 -0.16 -0.01
O3 -0.65 0.83 -3.61 0.01 0.02 -0.02
O4 -0.63 2.47 -1.73 -0.02 0.04 0.01
C5 -0.42 -0.06 -1.20 -0.01 0.01 -0.01
C6 0.26 0.26 -0.10 0.01 0.02 -0.01
C7 0.84 -0.74 0.79 0.02 0.01 0.03
C8 1.53 -0.41 1.88 -0.02 0.03 -0.03
C9 2.09 -1.47 2.75 0.01 -0.03 0.00
O10 1.99 -2.66 2.56 -0.01 0.00 0.00
O11 2.76 -0.95 3.79 0.01 0.01 0.01
H12 -3.10 -0.05 -2.46 0.73 2.50 0.74
H13 -3.07 1.27 -1.11 -0.03 -0.08 0.00
H14 -3.18 1.79 -2.82 -0.03 -0.08 -0.03
H15 -0.59 -1.08 -1.53 0.00 0.01 0.00
H16 0.41 1.31 0.14 0.00 -0.01 0.00
H17 0.70 -1.78 0.55 0.00 -0.02 -0.01
H18 1.71 0.62 2.17 0.00 0.00 0.00
H19 3.10 -1.70 4.30 0.00 -0.01 0.00

# CN(C)/C=C/C=C\c1ccc(C#N)cc1

atom x y z Fx Fy Fz
C1 -2.59 -1.44 3.67 0.00 0.03 0.01
N2 -2.20 -1.11 2.32 0.02 -0.01 -0.01
C3 -2.68 0.16 1.83 -0.01 0.01 0.01
C4 -0.97 -1.53 1.90 0.02 0.02 -0.04
C5 -0.19 -0.96 0.94 -0.01 -0.01 0.02
C6 1.07 -1.55 0.57 0.00 0.00 0.00
C7 1.93 -1.15 -0.38 -0.01 0.01 0.00
C8 1.76 -0.05 -1.33 -0.10 0.04 -0.06
C9 0.52 0.26 -1.92 0.00 -0.01 0.01
C10 0.39 1.30 -2.82 0.02 -0.01 0.02
C11 1.51 2.07 -3.16 0.02 0.01 -0.02
C12 1.38 3.15 -4.09 -0.01 -0.02 0.02
N13 1.27 4.03 -4.84 0.00 0.02 -0.02
C14 2.76 1.76 -2.61 -0.08 0.01 -0.03
C15 2.87 0.71 -1.71 -3.35 0.82 -1.46
H16 -2.16 -0.74 4.41 0.00 -0.01 -0.01
H17 -3.67 -1.41 3.76 -0.01 0.00 0.01
H18 -2.24 -2.44 3.91 0.01 -0.02 0.01
H19 -2.68 0.16 0.74 0.00 0.00 -0.01
H20 -3.70 0.31 2.17 -0.01 0.01 0.00
H21 -2.07 1.00 2.18 0.00 -0.01 0.00
H22 -0.62 -2.43 2.39 0.00 -0.01 0.01
H23 -0.50 -0.03 0.47 0.00 0.00 0.00
H24 1.37 -2.41 1.17 0.00 0.00 0.00
H25 2.89 -1.66 -0.44 0.01 -0.01 0.00
H26 -0.34 -0.35 -1.69 -0.01 0.00 0.00
H27 -0.56 1.53 -3.27 -0.01 0.00 -0.01
H28 3.62 2.35 -2.89 0.00 -0.01 0.01
H29 3.76 0.50 -1.32 3.50 -0.85 1.53

# O=C1[C@H](S)CC[C@H]1c1ccncc1

atom x y z Fx Fy Fz
O1 0.31 -1.76 -1.50 -0.03 0.02 0.01
C2 -0.21 -0.68 -1.35 0.13 0.04 -0.04
C3 -1.43 -0.17 -2.11 -0.01 -0.02 0.01
S4 -1.40 -0.61 -3.86 0.01 0.01 0.00
C5 -1.44 1.33 -1.84 0.00 -0.01 0.00
C6 -0.91 1.42 -0.40 0.07 0.04 -0.07
C7 0.25 0.43 -0.39 1.71 0.94 -1.03
C8 0.75 -0.07 0.94 0.10 0.02 -0.09
C9 1.80 -0.98 1.01 0.00 -0.02 -0.02
C10 2.24 -1.42 2.25 -0.01 0.00 -0.02
N11 1.71 -1.02 3.41 -0.01 0.01 0.02
C12 0.71 -0.14 3.34 0.03 -0.02 0.01
C13 0.20 0.35 2.15 -0.05 0.04 0.00
H14 -2.30 -0.63 -1.63 0.01 0.01 0.00
H15 -0.87 -1.82 -3.66 -0.01 0.00 0.00
H16 -2.43 1.77 -1.96 0.00 0.00 0.00
H17 -0.76 1.83 -2.53 0.00 0.00 0.00
H18 -0.61 2.43 -0.13 -0.01 0.01 0.01
H19 -1.69 1.10 0.29 0.01 -0.02 0.00
H20 1.18 0.93 -0.97 -1.94 -1.06 1.16
H21 2.27 -1.36 0.11 -0.01 0.02 0.02
H22 3.05 -2.13 2.32 0.00 -0.01 0.00
H23 0.29 0.18 4.28 -0.01 0.00 0.00
H24 -0.62 1.07 2.17 0.01 0.00 0.00

# O=C(O)CC[C@H](O)CF

atom x y z Fx Fy Fz
O1 -1.92 -0.90 1.17 0.03 -0.09 -0.02
C2 -1.01 -1.67 0.97 -0.13 0.06 0.01
O3 -1.19 -3.01 0.94 0.01 -0.01 0.00
C4 0.43 -1.30 0.74 -0.11 0.20 0.31
C5 0.63 0.20 0.62 -1.55 1.54 2.74
C6 0.08 0.77 -0.67 -0.25 0.22 0.21
O7 0.76 0.12 -1.74 0.07 -0.07 0.08
C8 0.30 2.26 -0.74 0.01 0.04 -0.01
F9 -0.17 2.72 -1.97 0.01 -0.02 -0.01
H10 -2.13 -3.16 1.11 0.01 0.00 0.00
H11 1.00 -1.70 1.58 -0.01 0.01 -0.02
H12 0.78 -1.81 -0.15 0.01 0.05 -0.06
H13 1.70 0.42 0.66 -0.09 0.13 0.21
H14 0.01 0.86 1.71 1.99 -2.05 -3.46
H15 -0.99 0.57 -0.73 0.01 0.00 0.00
H16 0.45 0.52 -2.56 0.00 0.03 0.00
H17 -0.24 2.78 0.04 0.00 -0.02 -0.01
H18 1.36 2.49 -0.70 -0.01 0.00 0.01

# S/C=C/OCc1cccs1

atom x y z Fx Fy Fz
S1 1.24 -3.47 -0.11 -0.01 -0.01 0.04
C2 1.18 -1.72 -0.22 0.11 -0.26 -0.32
C3 1.46 -1.01 -1.32 1.02 -1.48 -3.58
O4 1.46 0.34 -1.46 0.09 -0.43 -0.32
C5 1.18 1.11 -0.31 -0.04 0.03 0.14
C6 -0.26 1.06 0.10 0.02 0.00 -0.04
C7 -0.77 0.99 1.37 -0.01 -0.01 0.04
C8 -2.19 1.01 1.40 -0.02 0.01 -0.02
C9 -2.73 1.09 0.15 0.02 -0.01 0.03
S10 -1.52 1.15 -1.06 0.00 0.00 -0.01
H11 1.73 -3.69 -1.34 0.00 0.04 0.00
H12 0.87 -1.25 0.70 0.00 0.06 -0.05
H13 1.81 -1.63 -2.54 -1.19 2.08 4.13
H14 1.81 0.79 0.53 0.00 0.00 -0.01
H15 1.47 2.12 -0.58 0.00 -0.02 -0.02
H16 -0.14 0.92 2.25 0.01 0.00 0.00
H17 -2.78 0.95 2.30 0.01 0.00 0.00
H18 -3.77 1.11 -0.13 0.00 0.00 0.00

# CC(=O)CBS

atom x y z Fx Fy Fz
C1 -0.80 -0.72 1.52 -0.01 0.02 -0.01
C2 -0.70 0.26 0.38 0.04 0.15 -0.04
O3 -0.97 1.44 0.53 -0.02 -0.01 0.04
C4 -0.21 -0.27 -0.94 0.58 6.04 0.33
B5 1.28 0.14 -1.29 -0.01 0.12 0.02
S6 2.05 1.64 -0.77 0.01 -0.01 -0.01
H7 -1.10 -0.21 2.43 0.01 -0.01 -0.01
H8 -1.53 -1.49 1.27 -0.01 -0.02 0.00
H9 0.16 -1.22 1.66 0.01 -0.01 0.01
H10 -0.31 -1.22 -0.99 -0.64 -6.34 -0.35
H11 -0.82 0.17 -1.73 0.04 0.09 0.02
H12 1.94 -0.55 -1.99 0.00 -0.02 0.00
H13 1.02 2.15 -0.08 0.00 0.00 0.00

# C=C[C@H](O/C=C/CO)C(=O)O

atom x y z Fx Fy Fz
C1 0.84 0.89 3.39 0.02 -0.03 0.02
C2 0.17 1.28 2.31 -0.01 0.03 0.00
C3 0.11 0.48 1.05 0.03 -0.02 0.01
O4 0.40 1.35 -0.02 -0.01 -0.02 -0.01
C5 0.53 0.78 -1.24 0.01 -0.02 0.02
C6 0.47 -0.52 -1.55 0.00 0.03 -0.02
C7 0.61 -0.96 -2.97 -0.01 0.00 0.01
O8 -0.58 -1.56 -3.47 0.02 0.00 0.00
C9 -1.30 -0.09 0.90 -0.19 -0.14 0.02
O10 -2.22 0.46 0.38 0.00 0.07 -0.03
O11 -1.38 -1.30 1.49 -3.09 -1.04 -0.19
H12 1.40 -0.04 3.40 -0.01 0.01 0.00
H13 0.85 1.48 4.30 0.00 0.00 -0.01
H14 -0.39 2.21 2.30 0.00 -0.01 0.00
H15 0.82 -0.34 1.09 0.00 0.01 0.00
H16 0.72 1.54 -1.99 0.00 0.00 0.00
H17 0.27 -1.29 -0.82 0.00 0.00 0.00
H18 0.91 -0.11 -3.60 0.00 -0.01 0.01
H19 1.37 -1.73 -3.07 0.01 0.00 -0.01
H20 -1.30 -0.95 -3.28 -0.01 0.01 0.00
H21 -2.39 -1.62 1.41 3.27 1.13 0.19